## Vibrations, calculated (gas phase, harmonic)

### C[C@@H]1CC[C@@H]([C@H]2CO2)C1, C8H14O

Harmonic vibrations (cm^-1): 24, 92, 184, 194, 245, 266, 310, 397, 451, 532, 576, 610, 756, 825, 847, 879, 902, 929, 941, 972, 982, 1012, 1037, 1055, 1099, 1116, 1147, 1164, 1173, 1185, 1194, 1233, 1267, 1291, 1299, 1321, 1322, 1331, 1356, 1387, 1400, 1415, 1442, 1493, 1496, 1503, 1507, 1510, 1536, 3016, 3025, 3028, 3032, 3044, 3045, 3091, 3092, 3100, 3103, 3106, 3114, 3118, 3207
Zero-point energy: 130.6 kcal/mol
Entropy at 298.15 K (vibrations below 60 cm^-1 counted as 60): 386.2 J/(mol K)
Rotational constants (GHz): 3.766, 0.978, 0.890

### C[C@@H]1CC[C@H]([C@H]2CO2)C1, C8H14O

Harmonic vibrations (cm^-1): 35, 75, 126, 184, 240, 289, 299, 363, 423, 487, 537, 628, 771, 842, 860, 865, 906, 929, 932, 966, 976, 1014, 1043, 1080, 1092, 1126, 1142, 1158, 1176, 1192, 1216, 1242, 1269, 1272, 1290, 1300, 1318, 1336, 1354, 1356, 1396, 1416, 1465, 1491, 1495, 1503, 1507, 1517, 1536, 3005, 3016, 3027, 3035, 3045, 3052, 3087, 3099, 3101, 3104, 3107, 3108, 3110, 3202
Zero-point energy: 130.3 kcal/mol
Entropy at 298.15 K (vibrations below 60 cm^-1 counted as 60): 393.3 J/(mol K)
Rotational constants (GHz): 3.930, 0.898, 0.776

### Cc1ccc([C@@H](CC2CC2)N=O)cc1, C12H15NO

Harmonic vibrations (cm^-1): 11, 28, 39, 54, 66, 97, 139, 172, 230, 297, 317, 343, 367, 409, 413, 460, 488, 540, 608, 649, 732, 758, 782, 811, 825, 836, 843, 853, 920, 934, 955, 977, 985, 1006, 1015, 1040, 1050, 1065, 1074, 1085, 1128, 1142, 1157, 1203, 1204, 1221, 1227, 1243, 1255, 1274, 1320, 1337, 1345, 1379, 1418, 1428, 1446, 1474, 1490, 1497, 1502, 1520, 1554, 1589, 1623, 1665, 3031, 3040, 3060, 3083, 3107, 3129, 3140, 3147, 3167, 3170, 3172, 3186, 3194, 3228, 3241
Zero-point energy: 153.0 kcal/mol
Entropy at 298.15 K (vibrations below 60 cm^-1 counted as 60): 500.4 J/(mol K)
Rotational constants (GHz): 0.976, 0.421, 0.343

### COc1ccc(CC(=O)O/N=C/CCO)cc1, C12H15NO4

Harmonic vibrations (cm^-1): 20, 29, 38, 82, 90, 98, 108, 127, 170, 178, 217, 248, 268, 304, 321, 347, 382, 399, 424, 429, 457, 511, 519, 538, 551, 640, 649, 705, 723, 793, 825, 839, 841, 856, 875, 921, 942, 962, 972, 985, 992, 1032, 1035, 1081, 1088, 1112, 1129, 1159, 1183, 1198, 1214, 1217, 1226, 1259, 1284, 1293, 1317, 1339, 1357, 1367, 1399, 1410, 1426, 1455, 1461, 1473, 1480, 1507, 1509, 1518, 1556, 1630, 1665, 1692, 1822, 3022, 3028, 3031, 3078, 3078, 3092, 3107, 3129, 3139, 3160, 3172, 3177, 3207, 3225, 3790
Zero-point energy: 162.5 kcal/mol
Entropy at 298.15 K (vibrations below 60 cm^-1 counted as 60): 548.7 J/(mol K)
Rotational constants (GHz): 0.582, 0.336, 0.236

### COc1ccc(CC(=O)O/N=C\CCO)cc1, C12H15NO4

Harmonic vibrations (cm^-1): 18, 24, 28, 43, 58, 80, 106, 132, 144, 178, 220, 239, 247, 264, 314, 332, 356, 392, 417, 423, 450, 521, 534, 553, 618, 648, 683, 694, 735, 789, 828, 838, 843, 860, 883, 918, 932, 951, 963, 973, 976, 1032, 1052, 1082, 1099, 1100, 1122, 1149, 1183, 1197, 1213, 1216, 1228, 1255, 1261, 1291, 1309, 1322, 1335, 1336, 1352, 1376, 1449, 1455, 1477, 1480, 1481, 1507, 1517, 1526, 1556, 1630, 1664, 1693, 1834, 3021, 3024, 3067, 3071, 3081, 3090, 3128, 3136, 3159, 3175, 3176, 3188, 3204, 3219, 3863
Zero-point energy: 162.4 kcal/mol
Entropy at 298.15 K (vibrations below 60 cm^-1 counted as 60): 558.9 J/(mol K)
Rotational constants (GHz): 0.630, 0.333, 0.255

### CN[C@@H]1C[C@@H](Oc2c(C)cccc2CCO)CC[C@@H]2CCS[C@@H]21, C19H29NO2S

Harmonic vibrations (cm^-1): 22, 32, 40, 58, 74, 76, 104, 108, 123, 128, 162, 178, 185, 199, 210, 224, 236, 244, 260, 298, 309, 326, 330, 338, 363, 391, 399, 432, 447, 452, 481, 509, 516, 530, 560, 574, 603, 612, 677, 698, 712, 742, 782, 788, 791, 815, 837, 844, 868, 882, 898, 906, 913, 926, 942, 974, 981, 988, 998, 1017, 1033, 1035, 1046, 1062, 1064, 1071, 1079, 1090, 1100, 1114, 1123, 1138, 1152, 1159, 1177, 1183, 1190, 1199, 1217, 1224, 1226, 1241, 1250, 1256, 1282, 1290, 1293, 1300, 1313, 1321, 1325, 1337, 1354, 1359, 1367, 1369, 1384, 1386, 1401, 1408, 1412, 1414, 1423, 1424, 1464, 1473, 1484, 1485, 1488, 1492, 1496, 1499, 1501, 1505, 1505, 1511, 1517, 1520, 1534, 1636, 1642, 2941, 2981, 3003, 3021, 3030, 3030, 3031, 3036, 3048, 3049, 3055, 3059, 3062, 3075, 3082, 3084, 3090, 3100, 3102, 3104, 3117, 3120, 3129, 3138, 3171, 3180, 3201, 3513, 3815
Zero-point energy: 287.1 kcal/mol
Entropy at 298.15 K (vibrations below 60 cm^-1 counted as 60): 660.8 J/(mol K)
Rotational constants (GHz): 0.480, 0.121, 0.112